# Computed isomers (gas phase, 298.15 K)

## C12H14O (±0.6 kcal/mol)

isomer: relative enthalpy (kcal/mol)
CC/C=C/c1cccc(C(C)=O)c1: 0.0
CC(=O)C/C=C/c1cccc(C)c1: 1.3
C=CCC(=O)c1cccc(CC)c1: 5.2
CCC/C=C/c1cccc(C=O)c1: 5.8
CCc1cccc(/C=C/CC=O)c1: 8.8
Cc1cccc(C(=O)CC2CC2)c1: 10.9
C=Cc1cccc(/C=C/CCO)c1: 18.5
C=C(C)/C=C/c1cccc(OC)c1: 20.7
C=CC/C=C/c1cccc(CO)c1: 22.6
Oc1cccc(/C=C/CC2CC2)c1: 23.7
OC/C=C/c1cccc(C2CC2)c1: 27.2
C=CC/C=C/c1cccc(OC)c1: 28.5

## C10H10O2 (±0.2 kcal/mol)

O=C[C@H](c1ccccc1)[C@H]1CO1: 0.0
O=C[C@H](c1ccccc1)[C@@H]1CO1: 0.2

## C15H24BrF2NO (±0.3 kcal/mol)

CCO[C@H]1[C@H](CC)N[C@H]2CC[C@@H]3CC[C@@](Br)(C(F)F)[C@]312: 0.0
CCO[C@H]1[C@H](CC)N[C@H]2CC[C@@H]3CC[C@](Br)(C(F)F)[C@]312: 0.6
CCO[C@H]1[C@@H](CC)N[C@H]2CC[C@H]3CC[C@](Br)(C(F)F)[C@]312: 16.1
CCO[C@H]1[C@H](CC)N[C@@H]2CC[C@@H]3CC[C@](Br)(C(F)F)[C@@]321: 16.8